**Bond lengths and angles, calculated (gas phase, atoms numbered as in the SMILES, hydrogens last)**

**N#Cc1nc(C(F)(F)F)c2c(c1C(=O)C[N+](=O)[O-])C[C@H](C(N)=O)O2**

| bond | length (Å) |
| --- | --- |
| N1#C2 | 1.158 |
| C2-C3 | 1.441 |
| C3:N4 | 1.335 |
| N4:C5 | 1.326 |
| C5-C6 | 1.511 |
| C6-F7 | 1.335 |
| C6-F8 | 1.344 |
| C6-F9 | 1.318 |
| C5:C10 | 1.389 |
| C10:C11 | 1.385 |
| C11:C12 | 1.383 |
| C12-C13 | 1.500 |
| C13=O14 | 1.207 |
| C13-C15 | 1.519 |
| C15-N16 | 1.494 |
| N16=O17 | 1.214 |
| N16-O18 | 1.226 |
| C11-C19 | 1.499 |
| C19-C20 | 1.539 |
| C20-C21 | 1.527 |
| C21-N22 | 1.347 |
| C21=O23 | 1.214 |
| C20-O24 | 1.456 |
| C12:C3 | 1.407 |
| O24-C10 | 1.346 |
| C15-H25 | 1.086 |
| C15-H26 | 1.086 |
| C19-H27 | 1.088 |
| C19-H28 | 1.088 |
| C20-H29 | 1.086 |
| N22-H30 | 1.003 |
| N22-H31 | 1.003 |

| angle | value (degrees) |
| --- | --- |
| N1-C2-C3 | 176.6 |
| C2-C3-N4 | 115.4 |
| C2-C3-C12 | 120.3 |
| N4-C3-C12 | 124.2 |
| C3-N4-C5 | 118.6 |
| N4-C5-C6 | 118.3 |
| N4-C5-C10 | 121.1 |
| C6-C5-C10 | 120.5 |
| C5-C6-F7 | 110.8 |
| C5-C6-F8 | 109.8 |
| C5-C6-F9 | 112.4 |
| F7-C6-F8 | 107.1 |
| F7-C6-F9 | 108.5 |
| F8-C6-F9 | 108.1 |

**CS(=O)(=O)c1nccc(-c2ccc(Cl)cc2)n1**

| bond | length (Å) |
| --- | --- |
| C1-S2 | 1.761 |
| S2=O3 | 1.430 |
| S2=O4 | 1.431 |
| S2-C5 | 1.799 |
| C5:N6 | 1.324 |
| N6:C7 | 1.341 |
| C7:C8 | 1.381 |
| C8:C9 | 1.400 |
| C9-C10 | 1.475 |
| C10:C11 | 1.397 |
| C11:C12 | 1.386 |
| C12:C13 | 1.390 |
| C13-Cl14 | 1.727 |
| C13:C15 | 1.389 |
| C15:C16 | 1.387 |
| C9:N17 | 1.339 |
| N17:C5 | 1.322 |
| C16:C10 | 1.396 |
| C1-H18 | 1.088 |
| C1-H19 | 1.085 |
| C1-H20 | 1.084 |
| C7-H21 | 1.082 |
| C8-H22 | 1.078 |
| C11-H23 | 1.080 |
| C12-H24 | 1.080 |
| C15-H25 | 1.079 |
| C16-H26 | 1.080 |

| angle | value (degrees) |
| --- | --- |
| C1-S2-O3 | 108.7 |
| C1-S2-O4 | 108.7 |
| C1-S2-C5 | 103.5 |
| O3-S2-O4 | 120.4 |
| O3-S2-C5 | 107.4 |
| O4-S2-C5 | 107.0 |
| S2-C5-N6 | 117.8 |
| S2-C5-N17 | 113.2 |
| N6-C5-N17 | 129.0 |
| C5-N6-C7 | 114.1 |
| N6-C7-C8 | 122.6 |
| C7-C8-C9 | 117.8 |
| C8-C9-C10 | 123.3 |
| C8-C9-N17 | 119.8 |

**FC(F)(F)[C@]1(Nc2ncc[nH]2)CCCCCN1**

| bond | length (Å) |
| --- | --- |
| F1-C2 | 1.334 |
| C2-F3 | 1.340 |
| C2-F4 | 1.338 |
| C2-C5 | 1.545 |
| C5-N6 | 1.469 |
| N6-C7 | 1.396 |
| C7:N8 | 1.311 |
| N8:C9 | 1.382 |
| C9:C10 | 1.363 |
| C10:N11 | 1.380 |
| C5-C12 | 1.538 |
| C12-C13 | 1.531 |
| C13-C14 | 1.526 |
| C14-C15 | 1.522 |
| C15-C16 | 1.522 |
| C16-N17 | 1.468 |
| N17-C5 | 1.448 |
| N11:C7 | 1.354 |
| N6-H18 | 1.012 |
| C9-H19 | 1.075 |
| C10-H20 | 1.074 |
| N11-H21 | 1.005 |
| C12-H22 | 1.092 |
| C12-H23 | 1.090 |
| C13-H24 | 1.090 |
| C13-H25 | 1.091 |
| C14-H26 | 1.095 |
| C14-H27 | 1.091 |
| C15-H28 | 1.092 |
| C15-H29 | 1.093 |
| C16-H30 | 1.090 |
| C16-H31 | 1.093 |
| N17-H32 | 1.011 |

| angle | value (degrees) |
| --- | --- |
| F1-C2-F3 | 107.4 |
| F1-C2-F4 | 106.9 |
| F1-C2-C5 | 111.7 |
| F3-C2-F4 | 107.3 |
| F3-C2-C5 | 111.6 |
| F4-C2-C5 | 111.7 |
| C2-C5-N6 | 103.7 |
| C2-C5-C12 | 108.0 |
| C2-C5-N17 | 110.4 |
| N6-C5-C12 | 113.8 |
| N6-C5-N17 | 106.9 |
| C12-C5-N17 | 113.6 |
| C5-N6-C7 | 117.5 |
| N6-C7-N8 | 124.7 |

**O=C(CCc1ccccc1)SCC(F)(F)F**

| bond | length (Å) |
| --- | --- |
| O1=C2 | 1.205 |
| C2-C3 | 1.510 |
| C3-C4 | 1.535 |
| C4-C5 | 1.505 |
| C5:C6 | 1.394 |
| C6:C7 | 1.391 |
| C7:C8 | 1.390 |
| C8:C9 | 1.391 |
| C9:C10 | 1.390 |
| C2-S11 | 1.781 |
| S11-C12 | 1.795 |
| C12-C13 | 1.508 |
| C13-F14 | 1.337 |
| C13-F15 | 1.339 |
| C13-F16 | 1.332 |
| C10:C5 | 1.395 |
| C3-H17 | 1.090 |
| C3-H18 | 1.091 |
| C4-H19 | 1.090 |
| C4-H20 | 1.090 |
| C6-H21 | 1.083 |
| C7-H22 | 1.081 |
| C8-H23 | 1.081 |
| C9-H24 | 1.081 |
| C10-H25 | 1.083 |
| C12-H26 | 1.089 |
| C12-H27 | 1.087 |

| angle | value (degrees) |
| --- | --- |
| O1-C2-C3 | 123.5 |
| O1-C2-S11 | 123.5 |
| C3-C2-S11 | 113.1 |
| C2-C3-C4 | 110.5 |
| C3-C4-C5 | 111.7 |
| C4-C5-C6 | 120.7 |
| C4-C5-C10 | 120.4 |
| C6-C5-C10 | 118.8 |
| C5-C6-C7 | 120.6 |
| C6-C7-C8 | 120.1 |
| C7-C8-C9 | 119.7 |
| C8-C9-C10 | 120.0 |
| C9-C10-C5 | 120.7 |
| C2-S11-C12 | 99.1 |

**O=CC[C@H](O)[C@@H](O)c1ccncc1**

| bond | length (Å) |
| --- | --- |
| O1=C2 | 1.210 |
| C2-C3 | 1.501 |
| C3-C4 | 1.517 |
| C4-O5 | 1.420 |
| C4-C6 | 1.527 |
| C6-O7 | 1.411 |
| C6-C8 | 1.502 |
| C8:C9 | 1.390 |
| C9:C10 | 1.390 |
| C10:N11 | 1.334 |
| N11:C12 | 1.336 |
| C12:C13 | 1.389 |
| C13:C8 | 1.391 |
| C2-H14 | 1.102 |
| C3-H15 | 1.093 |
| C3-H16 | 1.095 |
| C4-H17 | 1.095 |
| O5-H18 | 0.963 |
| C6-H19 | 1.097 |
| O7-H20 | 0.963 |
| C9-H21 | 1.082 |
| C10-H22 | 1.082 |
| C12-H23 | 1.082 |
| C13-H24 | 1.080 |

| angle | value (degrees) |
| --- | --- |
| O1-C2-C3 | 124.0 |
| C2-C3-C4 | 112.6 |
| C3-C4-O5 | 111.0 |
| C3-C4-C6 | 113.4 |
| O5-C4-C6 | 105.0 |
| C4-C6-O7 | 109.0 |
| C4-C6-C8 | 111.7 |
| O7-C6-C8 | 108.8 |
| C6-C8-C9 | 121.3 |
| C6-C8-C13 | 121.0 |
| C9-C8-C13 | 117.7 |
| C8-C9-C10 | 119.1 |
| C9-C10-N11 | 123.7 |
| C10-N11-C12 | 116.7 |